**Vibrations, computed (isolated molecules, harmonic)**

C=Cc1cc(N)cc(NO)c1, C8H10N2O:

Harmonic vibrations (cm^-1): 36, 82, 169, 189, 200, 231, 235, 286, 345, 374, 400, 490, 497, 542, 568, 596, 629, 650, 684, 726, 813, 850, 856, 866, 922, 955, 1010, 1016, 1025, 1055, 1084, 1129, 1182, 1204, 1298, 1333, 1345, 1363, 1396, 1455, 1467, 1508, 1542, 1647, 1656, 1670, 1685, 3151, 3159, 3170, 3183, 3211, 3246, 3522, 3570, 3674, 3827
Zero-point energy: 107.2 kcal/mol
Entropy at 298.15 K (vibrations below 60 cm^-1 counted as 60): 422.3 J/(mol K)
Rotational constants (GHz): 1.690, 0.763, 0.529

COCO[C@]1(C)[C@H](F)CNC[C@]1(F)[Si](C)(C)CB(O)OB(O)O, C11H25B2F2NO6Si:

Harmonic vibrations (cm^-1): 31, 36, 50, 55, 66, 70, 77, 81, 95, 104, 110, 123, 137, 144, 158, 170, 184, 194, 214, 220, 232, 234, 247, 258, 285, 292, 295, 314, 328, 332, 358, 363, 368, 398, 400, 458, 468, 479, 498, 509, 527, 546, 554, 598, 613, 627, 656, 682, 696, 702, 740, 751, 763, 775, 779, 816, 829, 844, 869, 887, 902, 915, 968, 995, 997, 1007, 1008, 1034, 1041, 1047, 1077, 1083, 1095, 1121, 1124, 1136, 1147, 1166, 1174, 1193, 1208, 1225, 1236, 1251, 1278, 1288, 1293, 1320, 1331, 1331, 1347, 1383, 1384, 1391, 1406, 1418, 1427, 1440, 1448, 1454, 1462, 1464, 1470, 1476, 1481, 1486, 1495, 1501, 1509, 1509, 1516, 1519, 1548, 2994, 3011, 3027, 3031, 3037, 3049, 3056, 3060, 3061, 3073, 3080, 3107, 3112, 3115, 3116, 3122, 3130, 3134, 3144, 3149, 3159, 3523, 3856, 3875, 3887
Zero-point energy: 244.6 kcal/mol
Entropy at 298.15 K (vibrations below 60 cm^-1 counted as 60): 742.3 J/(mol K)
Rotational constants (GHz): 0.327, 0.200, 0.147

COCO[C@]1(C)[C@H](F)CNC[C@@]1(F)[Si](C)(C)CB(O)OB(O)O, C11H25B2F2NO6Si:

Harmonic vibrations (cm^-1): 18, 38, 44, 57, 72, 78, 96, 98, 106, 117, 134, 137, 145, 154, 177, 182, 193, 210, 219, 224, 231, 245, 250, 260, 268, 279, 308, 327, 332, 341, 356, 373, 390, 413, 436, 455, 478, 489, 537, 547, 553, 560, 565, 610, 634, 658, 684, 694, 703, 720, 744, 752, 774, 790, 813, 822, 848, 863, 881, 892, 906, 934, 966, 1003, 1013, 1021, 1030, 1033, 1063, 1081, 1085, 1098, 1103, 1106, 1132, 1147, 1153, 1168, 1174, 1191, 1200, 1219, 1241, 1247, 1265, 1289, 1295, 1306, 1312, 1324, 1332, 1376, 1399, 1402, 1412, 1423, 1429, 1431, 1450, 1458, 1462, 1464, 1474, 1478, 1480, 1485, 1499, 1502, 1507, 1516, 1518, 1529, 1536, 2996, 3009, 3026, 3035, 3036, 3049, 3051, 3054, 3055, 3059, 3105, 3107, 3115, 3118, 3121, 3123, 3130, 3135, 3138, 3146, 3149, 3517, 3591, 3844, 3890
Zero-point energy: 245.4 kcal/mol
Entropy at 298.15 K (vibrations below 60 cm^-1 counted as 60): 725.4 J/(mol K)
Rotational constants (GHz): 0.401, 0.153, 0.131

COCO[C@]1(C)[C@@H](F)CNC[C@]1(F)[Si](C)(C)CB(O)OB(O)O, C11H25B2F2NO6Si:

Harmonic vibrations (cm^-1): 22, 40, 42, 54, 61, 84, 98, 108, 113, 120, 130, 145, 154, 165, 176, 194, 202, 218, 227, 237, 241, 251, 262, 266, 281, 296, 308, 326, 344, 359, 369, 395, 403, 425, 444, 454, 472, 483, 509, 542, 548, 564, 624, 640, 651, 682, 687, 695, 701, 720, 743, 761, 782, 795, 806, 826, 838, 841, 867, 898, 918, 949, 963, 974, 1005, 1016, 1027, 1045, 1072, 1079, 1082, 1095, 1116, 1118, 1122, 1154, 1183, 1184, 1186, 1190, 1200, 1218, 1240, 1250, 1273, 1279, 1286, 1297, 1316, 1323, 1327, 1368, 1388, 1404, 1413, 1428, 1431, 1442, 1445, 1460, 1466, 1469, 1476, 1482, 1482, 1484, 1497, 1504, 1505, 1519, 1522, 1530, 1551, 2967, 2978, 3014, 3025, 3025, 3037, 3059, 3071, 3103, 3103, 3105, 3107, 3113, 3118, 3119, 3128, 3129, 3138, 3148, 3160, 3161, 3561, 3598, 3762, 3890
Zero-point energy: 246.0 kcal/mol
Entropy at 298.15 K (vibrations below 60 cm^-1 counted as 60): 717.7 J/(mol K)
Rotational constants (GHz): 0.351, 0.168, 0.140

COCO[C@]1(C)[C@@H](F)CNC[C@@]1(F)[Si](C)(C)CB(O)OB(O)O, C11H25B2F2NO6Si:

Harmonic vibrations (cm^-1): 25, 35, 44, 51, 64, 69, 86, 92, 95, 118, 127, 138, 141, 162, 176, 184, 188, 200, 206, 207, 221, 237, 242, 260, 275, 295, 305, 318, 339, 349, 371, 376, 391, 417, 433, 462, 487, 506, 514, 520, 548, 552, 568, 592, 634, 641, 658, 687, 691, 695, 703, 723, 765, 772, 776, 804, 832, 845, 862, 887, 910, 914, 960, 972, 1000, 1016, 1023, 1038, 1048, 1068, 1076, 1082, 1094, 1110, 1117, 1121, 1135, 1173, 1184, 1188, 1201, 1207, 1232, 1257, 1279, 1291, 1297, 1303, 1313, 1323, 1350, 1363, 1395, 1415, 1422, 1426, 1433, 1440, 1445, 1454, 1459, 1461, 1470, 1478, 1480, 1486, 1491, 1496, 1498, 1512, 1516, 1523, 1526, 2970, 2973, 3012, 3012, 3022, 3024, 3030, 3068, 3087, 3097, 3097, 3099, 3104, 3111, 3123, 3124, 3135, 3150, 3153, 3158, 3158, 3562, 3805, 3886, 3893
Zero-point energy: 244.9 kcal/mol
Entropy at 298.15 K (vibrations below 60 cm^-1 counted as 60): 732.7 J/(mol K)
Rotational constants (GHz): 0.366, 0.162, 0.150

N#C/C=C/C=C/[N+](=O)[O-], C5H4N2O2:

Harmonic vibrations (cm^-1): 67, 83, 84, 189, 206, 263, 336, 364, 489, 536, 606, 706, 753, 837, 879, 967, 975, 1015, 1024, 1178, 1221, 1306, 1324, 1328, 1386, 1588, 1647, 1695, 2274, 3184, 3195, 3198, 3251
Zero-point energy: 54.5 kcal/mol
Entropy at 298.15 K (vibrations below 60 cm^-1 counted as 60): 389.0 J/(mol K)
Rotational constants (GHz): 9.377, 0.522, 0.494